# Enthalpies of isomers of C10H10N2O (computed, isolated molecules, 298.15 K, ±1 kJ/mol)

isomer: enthalpy above the lowest of these (kJ/mol)
- NC(=O)/C=C/C=N/c1ccccc1: 0.0
- NC(=O)/C=C\C=N\c1ccccc1: 4.2
- NC(=O)/C=C/C=N\c1ccccc1: 10.9
- NC(=O)/C=C\C=N/c1ccccc1: 19.5